Relaxed molecules: calculated positions (Å); atoms in no particular order

atom x y z
H1 -1.774 2.913 0.676
C2 -2.671 3.745 -1.167
H3 0.009 -1.059 -1.409
H4 -1.050 0.722 0.224
C5 0.960 1.399 0.234
H6 0.631 -3.433 -1.548
H7 0.992 -5.477 -0.325
N8 1.348 -4.987 0.478
C9 0.260 -1.599 -0.505
H10 1.183 -3.534 2.697
H11 -2.801 4.477 -3.238
C12 -1.650 3.164 -0.367
C13 0.811 2.449 -0.587
S14 -0.610 3.574 -2.659
C15 0.568 -1.652 1.865
C16 -2.246 4.025 -2.433
C17 0.225 -0.933 0.722
C18 0.610 -2.937 -0.586
O19 2.225 1.080 0.635
H20 1.220 -5.520 1.322
C21 -0.464 2.996 -1.036
C22 0.922 -2.995 1.795
H23 -0.327 0.809 1.826
C24 0.943 -3.655 0.567
H25 -3.667 3.959 -0.813
H26 0.547 -1.161 2.830
C27 -0.136 0.531 0.786
H28 2.222 0.171 0.955
H29 1.715 2.925 -0.941

Bonds of each atom but hydrogen, with their lengths:
C2: C12 1.421, C16 1.364, H25 1.078
C5: C13 1.341, O19 1.365, C27 1.503
N8: H7 1.006, H20 1.006, C24 1.395
C9: H3 1.083, C17 1.397, C18 1.385
C12: H1 1.080, C2 1.421, C21 1.372
C13: C5 1.341, C21 1.458, H29 1.081
S14: C16 1.712, C21 1.729
C15: C17 1.393, C22 1.391, H26 1.083
C16: C2 1.364, H11 1.077, S14 1.712
C17: C9 1.397, C15 1.393, C27 1.509
C18: H6 1.083, C9 1.385, C24 1.399
O19: C5 1.365, H28 0.964
C21: C12 1.372, C13 1.458, S14 1.729
C22: H10 1.083, C15 1.391, C24 1.394
C24: N8 1.395, C18 1.399, C22 1.394
C27: H4 1.090, C5 1.503, C17 1.509, H23 1.093

Double bond: C5=C13
Aromatic bonds: C2:C12, C2:C16, C9:C17, C9:C18, C12:C21, S14:C16, S14:C21, C15:C17, C15:C22, C18:C24, C22:C24

C5=C13 E: O19 and C21 on opposite sides

SMILES: Nc1ccc(C/C(O)=C\c2cccs2)cc1

Atoms in the order of the SMILES: N8, C24, C18, C9, C17, C27, C5, O19, C13, C21, C12, C2, C16, S14, C15, C22


atom x y z
C1 -0.113 -0.714 -1.210
Br2 1.618 -1.342 -1.812
H3 -1.457 -0.153 1.485
H4 -2.338 0.080 -0.041
H5 1.285 -0.227 1.202
C6 -0.879 -1.557 -0.191
H7 1.329 2.706 0.323
H8 2.443 1.878 1.545
H9 -0.199 -2.062 0.492
H10 -0.400 1.456 -0.754
C11 -1.393 -0.225 0.402
H12 -0.689 -0.542 -2.114
H13 -1.600 -2.272 -0.580
C14 0.969 0.659 0.661
C15 1.614 1.807 0.856
C16 -0.188 0.508 -0.262

Bonds of each atom but hydrogen, with their lengths:
C1: Br2 1.937, C6 1.528, H12 1.086, C16 1.548
Br2: C1 1.937
C6: C1 1.528, H9 1.088, C11 1.546, H13 1.087
C11: H3 1.087, H4 1.087, C6 1.546, C16 1.559
C14: H5 1.085, C15 1.331, C16 1.488
C15: H7 1.083, H8 1.080, C14 1.331
C16: C1 1.548, H10 1.089, C11 1.559, C14 1.488

Double bond: C14=C15

SMILES: C=C[C@@H]1CC[C@@H]1Br

Atoms in the order of the SMILES: C15, C14, C16, C11, C6, C1, Br2


atom x y z
C1 -0.802 0.583 -1.316
H2 1.243 0.498 -1.544
C3 -2.016 0.407 -0.574
N4 -3.040 0.306 -0.043
H5 2.351 -0.725 1.679
O6 2.129 -0.364 0.820
B7 0.795 -0.290 0.542
H8 -0.947 0.991 -2.308
O9 -0.204 -0.679 1.375
H10 0.063 -1.018 2.229
C11 0.427 0.292 -0.862

Bonds of each atom but hydrogen, with their lengths:
C1: C3 1.434, H8 1.082, C11 1.342
C3: C1 1.434, N4 1.158
N4: C3 1.158
O6: H5 0.958, B7 1.365
B7: O6 1.365, O9 1.358, C11 1.564
O9: B7 1.358, H10 0.957
C11: C1 1.342, H2 1.083, B7 1.564

Double bond: C1=C11
Triple bond: C3#N4

C1=C11 Z: C3 and B7 on the same side

SMILES: N#C/C=C\B(O)O

Atoms in the order of the SMILES: N4, C3, C1, C11, B7, O9, O6


atom x y z
H1 3.027 -1.051 0.243
H2 1.821 3.807 -3.153
H3 0.795 -1.030 -0.598
H4 -2.364 -3.605 0.672
C5 1.182 2.565 -0.980
H6 -0.799 -2.070 2.601
C7 0.370 2.899 -2.064
C8 2.650 -1.620 1.100
H9 -1.782 -4.108 2.100
O10 1.313 -1.286 1.381
C11 -0.955 -1.218 0.647
H12 2.753 -2.687 0.881
N13 0.820 3.793 -3.044
C14 -0.925 2.381 -2.114
C15 -1.077 0.260 1.044
H16 -1.561 -1.384 -0.251
H17 0.365 3.681 -3.935
C18 0.469 -1.593 0.285
C19 0.709 1.728 0.023
H20 -2.449 -1.698 2.110
H21 -0.513 0.419 1.965
H22 0.523 -2.662 0.062
H23 3.241 -1.377 1.979
H24 -2.396 1.159 -1.162
N25 -1.592 -3.498 1.317
H26 1.355 1.469 0.852
H27 -1.574 2.643 -2.939
C28 -1.385 1.547 -1.103
H29 2.186 2.967 -0.921
C30 -0.582 1.203 -0.017
C31 -1.494 -2.108 1.762
H32 -2.125 0.473 1.263

Bonds of each atom but hydrogen, with their lengths:
C5: C7 1.395, C19 1.389, H29 1.083
C7: C5 1.395, N13 1.401, C14 1.396
C8: H1 1.096, O10 1.406, H12 1.094, H23 1.087
O10: C8 1.406, C18 1.417
C11: C15 1.535, H16 1.096, C18 1.516, C31 1.525
N13: H2 1.007, C7 1.401, H17 1.007
C14: C7 1.396, H27 1.082, C28 1.389
C15: C11 1.535, H21 1.092, C30 1.503, H32 1.092
C18: H3 1.097, O10 1.417, C11 1.516, H22 1.093
C19: C5 1.389, H26 1.082, C30 1.394
N25: H4 1.012, H9 1.011, C31 1.463
C28: C14 1.389, H24 1.085, C30 1.394
C30: C15 1.503, C19 1.394, C28 1.394
C31: H6 1.090, C11 1.525, H20 1.096, N25 1.463

Aromatic bonds: C5:C7, C5:C19, C7:C14, C14:C28, C19:C30, C28:C30

C11 [C@@H]: H16, C31, C15 clockwise seen from C18

SMILES: COC[C@@H](CN)Cc1ccc(N)cc1

Atoms in the order of the SMILES: C8, O10, C18, C11, C31, N25, C15, C30, C19, C5, C7, N13, C14, C28


atom x y z
H1 1.797 2.436 0.407
C2 -0.069 2.010 -0.364
H3 -1.192 -1.637 1.923
H4 0.751 -2.044 -0.395
H5 1.383 0.358 -0.488
H6 0.628 3.697 0.527
H7 0.119 -2.813 1.863
N8 0.840 2.730 0.356
H9 0.438 -0.027 1.867
H10 0.329 -0.681 -2.494
H11 -0.992 0.596 -2.447
C12 -0.291 -0.021 -1.906
C13 -0.678 -0.464 -0.538
C14 -0.194 -1.830 1.519
H15 -1.638 -0.099 -0.196
O16 0.745 -0.915 2.063
O17 -1.172 2.447 -0.640
C18 0.360 0.631 -0.713
C19 -0.237 -1.798 -0.001
H20 -0.927 -2.575 -0.344

Bonds of each atom but hydrogen, with their lengths:
C2: N8 1.365, O17 1.218, C18 1.486
N8: H1 1.002, C2 1.365, H6 1.005
C12: H10 1.080, H11 1.079, C13 1.489, C18 1.507
C13: C12 1.489, H15 1.082, C18 1.519, C19 1.504
C14: H3 1.094, H7 1.087, O16 1.419, C19 1.521
O16: H9 0.960, C14 1.419
O17: C2 1.218
C18: C2 1.486, H5 1.082, C12 1.507, C13 1.519
C19: H4 1.092, C13 1.504, C14 1.521, H20 1.094

Double bond: C2=O17

SMILES: NC(=O)[C@@H]1C[C@H]1CCO

Atoms in the order of the SMILES: N8, C2, O17, C18, C12, C13, C19, C14, O16


atom x y z
N1 0.884 -0.868 1.895
C2 0.191 2.673 -0.258
C3 0.640 0.201 -0.842
O4 -0.190 1.837 0.839
C5 0.123 -1.179 -0.408
H6 0.934 0.143 1.941
C7 -1.011 -1.588 -1.309
H8 -0.769 -1.585 -2.391
H9 0.810 0.203 -1.923
H10 -0.531 -2.279 1.296
H11 -1.329 1.210 -0.823
H12 1.600 0.391 -0.363
H13 0.934 -1.890 -0.598
H14 -1.147 -0.641 1.237
O15 -2.119 -1.895 -0.938
H16 1.255 2.865 -0.334
C17 -0.300 1.318 -0.495
C18 -0.256 -1.251 1.064
H19 -0.460 3.520 -0.430
H20 0.738 -1.187 2.842

Bonds of each atom but hydrogen, with their lengths:
N1: H6 1.013, C18 1.462, H20 1.010
C2: O4 1.431, H16 1.084, C17 1.461, H19 1.082
C3: C5 1.536, H9 1.094, H12 1.090, C17 1.501
O4: C2 1.431, C17 1.436
C5: C3 1.536, C7 1.505, H13 1.095, C18 1.522
C7: C5 1.505, H8 1.109, O15 1.208
O15: C7 1.208
C17: C2 1.461, C3 1.501, O4 1.436, H11 1.085
C18: N1 1.462, C5 1.522, H10 1.089, H14 1.094

Double bond: C7=O15

C5 [C@@H]: H13, C7, C3 clockwise seen from C18

SMILES: NC[C@@H](C=O)C[C@@H]1CO1

Atoms in the order of the SMILES: N1, C18, C5, C7, O15, C3, C17, C2, O4